# Computed conformers (isolated molecules, atoms numbered as in the SMILES, hydrogens last, ±0.1 kcal/mol)

## CC(C)[C@H]1C=C[C@@H](c2ccc(C#N)cc2)C=C1

conformer: shape | energy above the lowest (kcal/mol)
- 1: C1-C2-C4-C5 64°; C6-C7-C8-C9 -121° | 0.00
- 2: C1-C2-C4-C5 57°; C6-C7-C8-C9 -126° | 1.04

## CC(C)[C@H]1C=C[C@H](c2ccc(C#N)cc2)C=C1

- 1: C1-C2-C4-C5 65°; C6-C7-C8-C9 -62° | 0.00
- 2: C1-C2-C4-C5 179°; C6-C7-C8-C9 119° | 0.98